**Conformers of CP(C)[C@]1(NC[C@@H]2C[C@@H](CC(=O)c3ncon3)C2)NCO[C@@H]1Br, computed (gas phase, atoms numbered as in the SMILES, hydrogens last, from a machine-learned potential, ±0.1 kcal/mol)**

conformer,shape,relative energy (kcal/mol)
1,C1-P2-C4-N5 145°; P2-C4-N5-C6 55°; C4-N5-C6-C7 -177°; N5-C6-C7-C8 177°; C8-C9-C10-C11 168°,0.00
2,C1-P2-C4-N5 153°; P2-C4-N5-C6 54°; C4-N5-C6-C7 179°; N5-C6-C7-C8 52°; C8-C9-C10-C11 176°,0.95
3,C1-P2-C4-N5 155°; P2-C4-N5-C6 167°; C4-N5-C6-C7 174°; N5-C6-C7-C8 171°; C8-C9-C10-C11 173°,1.32
4,C1-P2-C4-N5 48°; P2-C4-N5-C6 174°; C4-N5-C6-C7 169°; N5-C6-C7-C8 53°; C8-C9-C10-C11 180°,2.59
5,C1-P2-C4-N5 174°; P2-C4-N5-C6 -174°; C4-N5-C6-C7 166°; N5-C6-C7-C8 -68°; C8-C9-C10-C11 166°,4.81